**Conformers (computed, gas phase, atoms numbered as in the SMILES, hydrogens last, ±0.4 kJ/mol)**

**CC(=O)/C=C\N(C)Cc1cccs1**

conformer: shape | relative energy (kJ/mol)
1: C1-C2-C4-C5 167°; C4-C5-N6-C7 -177°; C5-N6-C8-C9 -65°; N6-C8-C9-C10 114° | 0.0
2: C1-C2-C4-C5 -170°; C4-C5-N6-C7 15°; C5-N6-C8-C9 92°; N6-C8-C9-C10 -7° | 0.4
3: C1-C2-C4-C5 170°; C4-C5-N6-C7 -20°; C5-N6-C8-C9 92°; N6-C8-C9-C10 -22° | 5.4
4: C1-C2-C4-C5 -173°; C4-C5-N6-C7 -159°; C5-N6-C8-C9 141°; N6-C8-C9-C10 -68° | 8.6

**Cl[C@H](Nc1ccn[nH]1)c1cccnn1**

1: Cl1-C2-N3-C4 67°; C2-N3-C4-C5 164°; Cl1-C2-C9-C10 -72° | 0.0
2: Cl1-C2-N3-C4 66°; C2-N3-C4-C5 -3°; Cl1-C2-C9-C10 -76° | 0.6
3: Cl1-C2-N3-C4 -50°; C2-N3-C4-C5 106°; Cl1-C2-C9-C10 -58°; hydrogen bond N8-H···N14 2.11 Å | 10.3
4: Cl1-C2-N3-C4 -79°; C2-N3-C4-C5 -106°; Cl1-C2-C9-C10 47° | 13.2

**C#CN1CN[C@H]2[C@@H](S(=O)(=O)N[C@]3(/C=N/O)NSC[C@H]3Br)CCS[C@H]21**

1: C6-C7-S8-O9 -67°; C7-S8-N11-C12 100°; S8-N11-C12-C13 -179°; N11-C12-C13-N14 0°; C13-N14-O15-H33 -180°; hydrogen bond N16-H···O9 2.16 Å | 0.0
2: C6-C7-S8-O9 -74°; C7-S8-N11-C12 77°; S8-N11-C12-C13 -34°; N11-C12-C13-N14 -95°; C13-N14-O15-H33 -177° | 2.3
3: C6-C7-S8-O9 -48°; C7-S8-N11-C12 94°; S8-N11-C12-C13 59°; N11-C12-C13-N14 66°; C13-N14-O15-H33 178°; N5 on C6 axial; S8 on C7 equatorial; N3 on C24 equatorial | 8.6
4: C6-C7-S8-O9 -168°; C7-S8-N11-C12 -134°; S8-N11-C12-C13 59°; N11-C12-C13-N14 -151°; C13-N14-O15-H33 -177°; N5 on C6 axial; S8 on C7 equatorial; N3 on C24 equatorial; hydrogen bond N16-H···N14 2.10 Å | 9.2
5: C6-C7-S8-O9 -47°; C7-S8-N11-C12 89°; S8-N11-C12-C13 58°; N11-C12-C13-N14 -139°; C13-N14-O15-H33 -177°; N5 on C6 axial; S8 on C7 equatorial; N3 on C24 equatorial | 10.3

**C#CN1CN[C@H]2[C@@H]1SCC[C@@H]2S(=O)(=O)N[C@]1(/C=N/O)NSC[C@H]1Br**

1: C10-C11-S12-O13 -178°; C11-S12-N15-C16 92°; S12-N15-C16-C17 63°; N15-C16-C17-N18 -148°; C17-N18-O19-H38 -178°; N5 on C6 equatorial; N3 on C7 axial; S12 on C11 equatorial; hydrogen bond N5-H···O13 2.10 Å; hydrogen bond N20-H···N18 2.08 Å | 0.0
2: C10-C11-S12-O13 -72°; C11-S12-N15-C16 -153°; S12-N15-C16-C17 -47°; N15-C16-C17-N18 -119°; C17-N18-O19-H38 -179°; hydrogen bond N15-H···N5 2.29 Å | 6.6
3: C10-C11-S12-O13 163°; C11-S12-N15-C16 101°; S12-N15-C16-C17 -179°; N15-C16-C17-N18 1°; C17-N18-O19-H38 -180°; N5 on C6 axial; N3 on C7 equatorial; S12 on C11 axial; hydrogen bond N20-H···O13 2.16 Å | 9.4
4: C10-C11-S12-O13 -76°; C11-S12-N15-C16 120°; S12-N15-C16-C17 -69°; N15-C16-C17-N18 -125°; C17-N18-O19-H38 178° | 14.9
5: C10-C11-S12-O13 -80°; C11-S12-N15-C16 -104°; S12-N15-C16-C17 49°; N15-C16-C17-N18 -147°; C17-N18-O19-H38 -177°; hydrogen bond N15-H···N5 2.06 Å; hydrogen bond N20-H···N18 2.11 Å | 20.9

**Cc1cc(C(=O)O)n(C)c1O**

1: C3-C4-C5-O6 -179°; C4-C5-O7-H16 -180°; N8-C10-O11-H20 179° | 0.0
2: C3-C4-C5-O6 0°; C4-C5-O7-H16 -180°; N8-C10-O11-H20 179° | 8.5
3: C3-C4-C5-O6 175°; C4-C5-O7-H16 -2°; N8-C10-O11-H20 -178° | 19.4

**Cc1cc(NC(=O)c2nsc(C(=O)O)n2)c[nH]1**

1: C3-C4-N5-C6 180°; C4-N5-C6-O7 0°; N5-C6-C8-N9 0°; S10-C11-C12-O13 0°; C11-C12-O14-H23 0°; hydrogen bond O14-H···N15 2.15 Å | 0.0
2: C3-C4-N5-C6 180°; C4-N5-C6-O7 0°; N5-C6-C8-N9 -180°; S10-C11-C12-O13 0°; C11-C12-O14-H23 -180° | 6.5
3: C3-C4-N5-C6 -180°; C4-N5-C6-O7 0°; N5-C6-C8-N9 -180°; S10-C11-C12-O13 0°; C11-C12-O14-H23 0°; hydrogen bond O14-H···N15 2.18 Å | 7.1
4: C3-C4-N5-C6 180°; C4-N5-C6-O7 0°; N5-C6-C8-N9 0°; S10-C11-C12-O13 0°; C11-C12-O14-H23 -180° | 9.1